## Vibrations, calculated (isolated molecules, harmonic)

### NC/C=C\C=C/OC(F)(F)F, C6H8F3NO

Harmonic vibrations (cm^-1): 13, 34, 46, 91, 104, 195, 218, 248, 274, 396, 440, 444, 506, 565, 609, 627, 646, 738, 753, 798, 857, 902, 911, 925, 993, 1009, 1072, 1093, 1127, 1203, 1210, 1258, 1278, 1289, 1322, 1357, 1389, 1401, 1475, 1502, 1659, 1666, 1719, 3058, 3108, 3146, 3187, 3210, 3235, 3496, 3580
Zero-point energy: 373 kJ/mol
Entropy at 298.15 K (vibrations below 60 cm^-1 counted as 60): 448.2 J/(mol K)
Rotational constants (GHz): 3.418, 0.352, 0.346

### NC/C=C\C=C\OC(F)(F)F, C6H8F3NO

Harmonic vibrations (cm^-1): 11, 42, 64, 85, 128, 176, 195, 271, 314, 331, 392, 444, 475, 518, 607, 625, 655, 704, 758, 832, 849, 897, 920, 936, 1005, 1025, 1089, 1157, 1160, 1184, 1209, 1253, 1263, 1299, 1323, 1328, 1364, 1403, 1460, 1514, 1657, 1673, 1726, 3019, 3060, 3151, 3177, 3201, 3213, 3504, 3593
Zero-point energy: 372 kJ/mol
Entropy at 298.15 K (vibrations below 60 cm^-1 counted as 60): 449.8 J/(mol K)
Rotational constants (GHz): 3.308, 0.332, 0.324

### NC/C=C/C=C/S, C5H9NS

Harmonic vibrations (cm^-1): 60, 95, 127, 173, 249, 266, 294, 313, 359, 495, 514, 778, 798, 838, 868, 928, 941, 967, 1004, 1043, 1139, 1163, 1186, 1236, 1298, 1310, 1323, 1355, 1423, 1510, 1635, 1657, 1702, 2704, 2990, 3054, 3138, 3150, 3154, 3173, 3504, 3593
Zero-point energy: 344 kJ/mol
Entropy at 298.15 K (vibrations below 60 cm^-1 counted as 60): 386.8 J/(mol K)
Rotational constants (GHz): 13.933, 0.564, 0.558

### NC/C=C/C=C\c1ccc(C(F)(F)F)cc1, C12H12F3N

Harmonic vibrations (cm^-1): 8, 29, 53, 54, 87, 134, 155, 199, 201, 238, 261, 289, 314, 354, 373, 408, 415, 477, 532, 566, 584, 604, 614, 643, 697, 734, 760, 780, 821, 829, 858, 861, 880, 941, 978, 981, 997, 1010, 1027, 1036, 1089, 1104, 1126, 1131, 1174, 1175, 1204, 1206, 1218, 1251, 1289, 1328, 1334, 1335, 1347, 1359, 1430, 1434, 1454, 1502, 1556, 1615, 1650, 1662, 1666, 1704, 2970, 3044, 3143, 3145, 3166, 3183, 3195, 3201, 3212, 3214, 3506, 3595
Zero-point energy: 572 kJ/mol
Entropy at 298.15 K (vibrations below 60 cm^-1 counted as 60): 519.1 J/(mol K)
Rotational constants (GHz): 0.972, 0.217, 0.188

### NC/C=C\C=C/c1ccc(C(F)(F)F)cc1, C12H12F3N

Harmonic vibrations (cm^-1): 6, 26, 36, 52, 77, 102, 154, 180, 219, 235, 268, 316, 321, 358, 406, 414, 433, 482, 525, 560, 584, 605, 618, 643, 697, 747, 769, 774, 805, 826, 845, 858, 877, 918, 980, 984, 995, 1003, 1023, 1036, 1077, 1091, 1128, 1139, 1175, 1176, 1204, 1205, 1215, 1247, 1278, 1320, 1332, 1344, 1359, 1381, 1420, 1437, 1478, 1513, 1556, 1614, 1644, 1659, 1666, 1696, 3019, 3057, 3153, 3160, 3176, 3182, 3184, 3194, 3209, 3216, 3506, 3595
Zero-point energy: 573 kJ/mol
Entropy at 298.15 K (vibrations below 60 cm^-1 counted as 60): 520.7 J/(mol K)
Rotational constants (GHz): 1.489, 0.171, 0.162